Calculated effects of one substituent (isolated molecules, 298.15 K, ±0.5 kcal/mol)

Bond dissociation enthalpy:

{"substituent": "4-aminophenyl", "molecule": "Nc1ccc(CC(=O)C(O)CCO)cc1", "product": "[CH2]c1ccc(N)cc1 + O=[C]C(O)CCO", "bond_dissociation_enthalpy_kcal_per_mol": 74.6}
{"substituent": "formyl", "molecule": "O=CCC(=O)C(O)CCO", "product": "[CH2]C=O + O=[C]C(O)CCO", "bond_dissociation_enthalpy_kcal_per_mol": 79.3}
{"substituent": "nitro", "molecule": "O=C(C[N+](=O)[O-])C(O)CCO", "product": "O=[C]C(O)CCO + [CH2][N+](=O)[O-]", "bond_dissociation_enthalpy_kcal_per_mol": 83.3}
{"substituent": "chloromethyl", "molecule": "O=C(CCCl)C(O)CCO", "product": "O=[C]C(O)CCO + [CH2]CCl", "bond_dissociation_enthalpy_kcal_per_mol": 85.8}
{"substituent": "methoxymethyl", "molecule": "COCCC(=O)C(O)CCO", "product": "[CH2]COC + O=[C]C(O)CCO", "bond_dissociation_enthalpy_kcal_per_mol": 87.0}
{"substituent": "H", "molecule": "CC(=O)C(O)CCO", "product": "[CH3] + O=[C]C(O)CCO", "bond_dissociation_enthalpy_kcal_per_mol": 87.9}

Hydration of the carbonyl group with O:

{"substituent": "nitro", "molecule": "COOCC(=O)C[N+](=O)[O-]", "product": "COOCC(O)(O)C[N+](=O)[O-]", "reaction_enthalpy_kcal_per_mol": -9.4}
{"substituent": "acetamido", "molecule": "COOCC(=O)CNC(C)=O", "product": "COOCC(O)(O)CNC(C)=O", "reaction_enthalpy_kcal_per_mol": -8.5}
{"substituent": "aminomethyl", "molecule": "COOCC(=O)CCN", "product": "COOCC(O)(O)CCN", "reaction_enthalpy_kcal_per_mol": -8.3}
{"substituent": "hydroxy", "molecule": "COOCC(=O)CO", "product": "COOCC(O)(O)CO", "reaction_enthalpy_kcal_per_mol": -6.9}
{"substituent": "H", "molecule": "COOCC(C)=O", "product": "COOCC(C)(O)O", "reaction_enthalpy_kcal_per_mol": -6.7}
{"substituent": "ethyl", "molecule": "CCCC(=O)COOC", "product": "CCCC(O)(O)COOC", "reaction_enthalpy_kcal_per_mol": -4.6}

Proton affinity:

{"substituent": "nitro", "molecule": "O=C(C1CO1)[N+](=O)[O-]", "product": "O=C(C1C[OH+]1)[N+](=O)[O-]", "proton_affinity_kcal_per_mol": 170.8}
{"substituent": "cyano", "molecule": "N#CC(=O)C1CO1", "product": "N#CC(=O)C1C[OH+]1", "proton_affinity_kcal_per_mol": 171.9}
{"substituent": "trifluoromethyl", "molecule": "O=C(C1CO1)C(F)(F)F", "product": "O=C(C1C[OH+]1)C(F)(F)F", "proton_affinity_kcal_per_mol": 177.2}
{"substituent": "chloro", "molecule": "O=C(Cl)C1CO1", "product": "O=C(Cl)C1C[OH+]1", "proton_affinity_kcal_per_mol": 178.6}
{"substituent": "cyanomethyl", "molecule": "N#CCC(=O)C1CO1", "product": "N#CCC(=O)C1C[OH+]1", "proton_affinity_kcal_per_mol": 182.4}
{"substituent": "methoxycarbonyl", "molecule": "COC(=O)C(=O)C1CO1", "product": "COC(=O)C(=O)C1C[OH+]1", "proton_affinity_kcal_per_mol": 187.6}
{"substituent": "acetyl", "molecule": "CC(=O)C(=O)C1CO1", "product": "CC(=O)C(=O)C1C[OH+]1", "proton_affinity_kcal_per_mol": 188.0}
{"substituent": "acetoxy", "molecule": "CC(=O)OC(=O)C1CO1", "product": "CC(=O)OC(=O)C1C[OH+]1", "proton_affinity_kcal_per_mol": 189.9}
{"substituent": "4-nitrophenyl", "molecule": "O=C(c1ccc([N+](=O)[O-])cc1)C1CO1", "product": "O=C(c1ccc([N+](=O)[O-])cc1)C1C[OH+]1", "proton_affinity_kcal_per_mol": 192.2}
{"substituent": "allyl", "molecule": "C=CCC(=O)C1CO1", "product": "C=CCC(=O)C1C[OH+]1", "proton_affinity_kcal_per_mol": 193.0}
{"substituent": "dihydroxyboryl", "molecule": "O=C(B(O)O)C1CO1", "product": "O=C(B(O)O)C1C[OH+]1", "proton_affinity_kcal_per_mol": 193.8}
{"substituent": "methoxymethyl", "molecule": "COCC(=O)C1CO1", "product": "COCC(=O)C1C[OH+]1", "proton_affinity_kcal_per_mol": 197.8}